Computed enthalpies of isomers (isolated molecules, 298.15 K, ±1 kJ/mol):

C6H7NOS:

isomer: ΔH relative to the lowest isomer listed (kJ/mol)
- C=C[C@@H](S)O/C=C/C#N: 4.0
- C=C[C@@H](S)O/C=C\C#N: 0.0

C16H29N2O2P:

- CC(=O)[C@@H]1C[C@@H](P(C)C)CC[C@@H]2CCO[C@H]3NCNC[C@]231: 16.5
- CC(=O)[C@@H]1C[C@H](P(C)C)CC[C@@H]2CCO[C@H]3NCNC[C@@]231: 14.0
- CC(=O)[C@@H]1C[C@@H](P(C)C)CC[C@H]2CCO[C@H]3NCNC[C@]231: 8.6
- CC(=O)[C@@H]1C[C@H](P(C)C)CC[C@@H]2CCO[C@@H]3NCNC[C@]231: 0.0

C8H10O:

- C#CC/C(C)=C\[C@@H]1CO1: 1.9
- C#CC/C(C)=C/[C@@H]1CO1: 0.0

C4H8OS2:

- C=C[C@@H](S)[S@](C)=O: 83.6
- COC(=S)CSC: 10.2
- S[C@@H]1OCCCS1: 0.0